Calculated forces (±9 meV/Å), one bond to hydrogen stretched or pressed. Atoms in the order of the SMILES, hydrogens last

molecule,bond,relaxed length (Å),length (Å),"force on H, away from its neighbour (meV/Å)",energy above the relaxed shape (meV)
CS(=O)(=O)O[C@@H]1CCC[C@@H]1Cl,C1–H13,1.086,0.956,6519,374